# Interaction energies (computed, isolated molecules, molecules kept rigid in the shapes that they have in contact, zero with the same shapes far apart, ±0.4 kJ/mol)

## OC1=NCCO1 and dimethylamine, CNC, H···N

| distance (Å) | energy (kJ/mol) |
| --- | --- |
| 1.26 | -20 |
| 1.46 | -62 |
| 1.66 | -71 |
| 1.86 | -66 |
| 2.06 | -56 |
| 2.36 | -41 |
| 2.66 | -29 |
| 3.16 | -16 |
| 3.66 | -8 |
| 4.66 | -3 |
| 5.66 | -1 |
| 7.66 | 0 |

## FCCS and N-methylacetamide, CNC(C)=O, S···O

| distance (Å) | energy (kJ/mol) |
| --- | --- |
| 2.98 | -18 |
| 3.18 | -30 |
| 3.38 | -33 |
| 3.58 | -31 |
| 3.78 | -28 |
| 4.08 | -22 |
| 4.38 | -17 |
| 4.88 | -11 |
| 5.38 | -7 |
| 6.38 | -3 |
| 7.38 | -2 |
| 9.38 | -1 |

## O=[N+]([O-])CBr and acetone, CC(C)=O, Br···C

| distance (Å) | energy (kJ/mol) |
| --- | --- |
| 3.64 | -16 |
| 3.84 | -30 |
| 4.04 | -33 |
| 4.24 | -31 |
| 4.44 | -28 |
| 4.74 | -22 |
| 5.04 | -17 |
| 5.54 | -11 |
| 6.04 | -7 |
| 7.04 | -3 |
| 8.04 | -2 |
| 10.04 | -1 |

## N[C@@H]1C=CCC1 and acetamide, CC(N)=O, N···H

| distance (Å) | energy (kJ/mol) |
| --- | --- |
| 1.62 | -22 |
| 1.82 | -40 |
| 2.02 | -44 |
| 2.22 | -41 |
| 2.42 | -36 |
| 2.72 | -28 |
| 3.02 | -21 |
| 3.52 | -12 |
| 4.02 | -7 |
| 5.02 | -3 |
| 6.02 | -1 |
| 8.02 | 0 |